Calculated reaction enthalpies from bond strengths (gas phase, 298.15 K, bond dissociation enthalpies in kcal/mol, from a machine-learned potential, ±0.6 kcal/mol)

N#Cc1ccc(COP(=O)(O)O)cc1 + C → COP(=O)(O)OCc1ccc(C#N)cc1 + [H][H]; broken O-H in N#Cc1ccc(COP(=O)(O)O)cc1 115.0, C-H in C 104.7; formed O-C in COP(=O)(O)OCc1ccc(C#N)cc1 91.9, H-H in [H][H] 104.1; ΔH 219.7 - 196.0 = 23.7 kcal/mol